## Reaction enthalpies from bond strengths, calculated (gas phase, 298.15 K, bond dissociation enthalpies in kcal/mol, from a machine-learned potential, ±0.5 kcal/mol)

CC(C)C(O)C(O)C=O + chlorine (ClCl) -> chloromethane (CCl) + CC(Cl)C(O)C(O)C=O
Broken: C-C in CC(C)C(O)C(O)C=O 88.8, Cl-Cl in chlorine (ClCl) 57.8
Formed: C-Cl in chloromethane (CCl) 83.6, C-Cl in CC(Cl)C(O)C(O)C=O 85.7
ΔH = 146.6 - 169.3 = -22.7 kcal/mol

C=CCCC(F)C(C)C + hydrogen peroxide (OO) -> C=CCCC(O)F + 2-propanol (CC(C)O)
Broken: C-C in C=CCCC(F)C(C)C 89.7, O-O in hydrogen peroxide (OO) 50.1
Formed: C-O in C=CCCC(O)F 104.8, C-O in 2-propanol (CC(C)O) 95.4
ΔH = 139.8 - 200.2 = -60.4 kcal/mol